## Bonds broken and formed, calculated (isolated molecules, 298.15 K, bond dissociation enthalpies in kcal/mol, machine-learned potential, ±0.6 kcal/mol)

COC(=O)c1cc(S(C)(=O)=O)ccn1 + [H][H] (hydrogen) -> CS(=O)(=O)c1ccnc(C=O)c1 + CO (methanol); broken C-O in COC(=O)c1cc(S(C)(=O)=O)ccn1 101.2, H-H in [H][H] (hydrogen) 104.1; formed C-H in CS(=O)(=O)c1ccnc(C=O)c1 93.7, O-H in CO (methanol) 104.7; ΔH 205.3 - 198.4 = 6.9 kcal/mol

COc1ccc(CC(O)C2CO2)cc1 + ClCl (chlorine) -> ClC1CO1 (chlorooxirane) + COc1ccc(CC(O)Cl)cc1; broken C-C in COc1ccc(CC(O)C2CO2)cc1 94.2, Cl-Cl in ClCl (chlorine) 57.8; formed C-Cl in ClC1CO1 (chlorooxirane) 89.2, C-Cl in COc1ccc(CC(O)Cl)cc1 84.4; ΔH 152.0 - 173.6 = -21.6 kcal/mol

OCCCCCCl + BrBr (bromine) -> Br (hydrogen bromide) + OC(Br)CCCCCl; broken H-C in OCCCCCCl 95.1, Br-Br in BrBr (bromine) 46.0; formed H-Br in Br (hydrogen bromide) 87.2, C-Br in OC(Br)CCCCCl 69.9; ΔH 141.1 - 157.1 = -16.0 kcal/mol

CCNC(=O)c1ccccc1 + CCl (chloromethane) -> CCNC(C)=O + Clc1ccccc1 (chlorobenzene); broken C-C in CCNC(=O)c1ccccc1 100.9, C-Cl in CCl (chloromethane) 83.6; formed C-C in CCNC(C)=O 88.1, C-Cl in Clc1ccccc1 (chlorobenzene) 96.9; ΔH 184.5 - 185.0 = -0.5 kcal/mol